Reaction energies, calculated (isolated molecules, 298.15 K, ±0.4 to 1.1 kcal/mol)

reaction: ΔH (kcal/mol); Gibbs energy of reaction (kcal/mol)
CN(C)C=CCCc1ccccc1 + ClCl ⇌ CN(C)C=CCCc1ccccc1Cl + Cl: -29.9; -29.1
CSc1cc(C(F)(F)F)cc(-c2ccccc2)n1 + O[N+](=O)[O-] ⇌ CSc1cc(C(F)(F)F)cc(-c2ccccc2[N+](=O)[O-])n1 + O: -26.7; -24.7
[O-][N+]#CCO ⇌ O=CC#[N+][O-] + [H][H]: 19.3; 11.2